Calculated positions (Å), molecules relaxed and distorted. Atoms in the order of the SMILES, hydrogens last

## N#Cc1ccc(-c2ccc(C(F)(F)F)[nH]2)cc1

Relaxed:
N1: at (-3.456, -4.771, -1.641)
C2: at (-2.842, -3.831, -1.357)
C3: at (-2.082, -2.667, -1.006)
C4: at (-0.713, -2.775, -0.761)
C5: at (0.018, -1.647, -0.428)
C6: at (-0.601, -0.397, -0.323)
C7: at (0.160, 0.798, 0.028)
C8: at (-0.080, 2.130, -0.252)
C9: at (0.980, 2.886, 0.301)
C10: at (1.830, 1.993, 0.905)
C11: at (3.084, 2.220, 1.660)
F12: at (3.397, 3.512, 1.690)
F13: at (2.990, 1.790, 2.929)
F14: at (4.120, 1.557, 1.123)
N15: at (1.335, 0.732, 0.727)
C16: at (-1.975, -0.303, -0.569)
C17: at (-2.711, -1.423, -0.913)
H18: at (-0.229, -3.737, -0.845)
H19: at (1.085, -1.740, -0.279)
H20: at (-0.908, 2.510, -0.824)
H21: at (1.118, 3.951, 0.261)
H22: at (1.718, -0.099, 1.141)
H23: at (-2.468, 0.653, -0.473)
H24: at (-3.772, -1.346, -1.099)

191 meV higher:
N1: at (-3.456, -4.771, -1.641)
C2: at (-2.842, -3.831, -1.357)
C3: at (-2.082, -2.667, -1.006)
C4: at (-0.713, -2.775, -0.761)
C5: at (0.018, -1.647, -0.428)
C6: at (-0.601, -0.397, -0.323)
C7: at (0.160, 0.798, 0.028)
C8: at (-0.080, 2.130, -0.252)
C9: at (0.980, 2.886, 0.301)
C10: at (1.830, 1.993, 0.905)
C11: at (3.084, 2.220, 1.660)
F12: at (3.397, 3.512, 1.690)
F13: at (2.990, 1.790, 2.929)
F14: at (4.120, 1.557, 1.123)
N15: at (1.335, 0.732, 0.727)
C16: at (-1.975, -0.303, -0.569)
C17: at (-2.711, -1.423, -0.913)
H18: at (-0.229, -3.737, -0.845)
H19: at (1.085, -1.740, -0.279)
H20: at (-0.908, 2.510, -0.824)
H21: at (1.118, 3.951, 0.261)
H22: at (1.756, -0.182, 1.182)
H23: at (-2.468, 0.653, -0.473)
H24: at (-3.772, -1.346, -1.099)

## CC#CCOC(=O)CC(F)F

1066 meV higher:
C1: at (-1.033, -1.010, -3.745)
C2: at (-0.844, -0.085, -2.703)
C3: at (-0.769, 0.679, -1.815)
C4: at (-0.481, 1.615, -0.632)
O5: at (-0.663, 1.027, 0.581)
C6: at (0.406, 0.365, 0.984)
O7: at (1.413, 0.289, 0.444)
C8: at (0.197, -0.347, 2.238)
C9: at (1.458, -0.547, 3.073)
F10: at (1.205, -1.328, 4.126)
F11: at (1.883, 0.563, 3.588)
H12: at (-0.072, -1.258, -4.223)
H13: at (-1.477, -1.955, -3.415)
H14: at (-1.706, -0.607, -4.634)
H15: at (-1.282, 2.383, -0.751)
H16: at (0.519, 2.181, -0.752)
H17: at (-0.533, 0.199, 2.837)
H18: at (-0.248, -1.317, 2.086)
H19: at (2.216, -1.025, 2.513)

Relaxed:
C1: at (-1.058, -1.018, -3.788)
C2: at (-0.870, -0.074, -2.692)
C3: at (-0.704, 0.706, -1.789)
C4: at (-0.502, 1.657, -0.703)
O5: at (-0.646, 1.031, 0.588)
C6: at (0.432, 0.351, 1.007)
O7: at (1.474, 0.288, 0.409)
C8: at (0.154, -0.348, 2.312)
C9: at (1.421, -0.549, 3.098)
F10: at (1.158, -1.322, 4.184)
F11: at (1.863, 0.650, 3.560)
H12: at (-0.102, -1.280, -4.237)
H13: at (-1.528, -1.931, -3.427)
H14: at (-1.694, -0.589, -4.559)
H15: at (-1.263, 2.431, -0.716)
H16: at (0.485, 2.109, -0.769)
H17: at (-0.562, 0.214, 2.908)
H18: at (-0.280, -1.322, 2.084)
H19: at (2.223, -1.007, 2.527)